## Acidities (calculated, gas phase, 298.15 K, from a machine-learned potential, ±0.5 kcal/mol)

### CS(=O)(=O)c1ccc(S(C)(=O)=O)o1

| ion formed | atom | deprotonation enthalpy (kcal/mol) |
| --- | --- | --- |
| [CH2-]S(=O)(=O)c1ccc(S(C)(=O)=O)o1 | C | 350.9 |

### Cc1ccc(C(=O)O)o1

| ion formed | atom | deprotonation enthalpy (kcal/mol) |
| --- | --- | --- |
| Cc1ccc(C(=O)[O-])o1 | O | 340.9 |